## Calculated reaction thermochemistry (isolated molecules, 298.15 K, machine-learned potential, ±0.03 eV)

reaction,type,ΔH (eV)
COc1ccnc(NC(C)=O)c1 + C (methane) → CC (ethane) + COc1ccnc(NC=O)c1,exchange of groups with methane,0.384
COc1ccnc(OC(C)=O)c1 + O (water) → CC(=O)O (acetic acid) + COc1ccnc(O)c1,hydrolysis of the C(=O)-O bond,-0.328
COc1ccnc(OC)c1 + O[N+](=O)[O-] (nitric acid) → COc1cc(OC)c([N+](=O)[O-])cn1 + O (water),nitration of the aromatic ring with nitric acid,-1.041
COc1ccnc(S)c1 + ClCl (chlorine) → Sc1cc(OCCl)ccn1 + Cl (hydrogen chloride),chlorination of a saturated carbon,-1.261